**Conformers (calculated, isolated molecules, atoms numbered as in the SMILES, hydrogens last, machine-learned potential, ±0.4 kJ/mol)**

COc1ccc([N+](=O)[O-])c(N(C)C)c1

| conformer | shape | relative energy (kJ/mol) |
| --- | --- | --- |
| 1 | C1-O2-C3-C4 0°; C5-C6-N7-O8 37°; C6-C10-N11-C12 -170° | 0.00 |
| 2 | C1-O2-C3-C4 178°; C5-C6-N7-O8 42°; C6-C10-N11-C12 23° | 6.51 |
| 3 | C1-O2-C3-C4 0°; C5-C6-N7-O8 32°; C6-C10-N11-C12 -85° | 6.91 |
| 4 | C1-O2-C3-C4 -180°; C5-C6-N7-O8 -31°; C6-C10-N11-C12 85° | 7.39 |

CS(=O)(=O)c1cc(Cl)ccc1C=O

| conformer | shape | relative energy (kJ/mol) |
| --- | --- | --- |
| 1 | C1-S2-C5-C6 109°; C10-C11-C12-O13 -7° | 0.00 |
| 2 | C1-S2-C5-C6 108°; C10-C11-C12-O13 -150° | 5.41 |
| 3 | C1-S2-C5-C6 0°; C10-C11-C12-O13 0° | 10.18 |
| 4 | C1-S2-C5-C6 -7°; C10-C11-C12-O13 -169° | 31.50 |

CS(=O)(=O)c1cc([N+](=O)[O-])ccc1C(=O)O

| conformer | shape | relative energy (kJ/mol) |
| --- | --- | --- |
| 1 | C1-S2-C5-C6 102°; C6-C7-N8-O9 -2°; C12-C13-C14-O15 -121°; C13-C14-O16-H23 -179° | 0.00 |
| 2 | C1-S2-C5-C6 -97°; C6-C7-N8-O9 -175°; C12-C13-C14-O15 -50°; C13-C14-O16-H23 178° | 5.18 |
| 3 | C1-S2-C5-C6 -119°; C6-C7-N8-O9 -177°; C12-C13-C14-O15 34°; C13-C14-O16-H23 -5°; hydrogen bond O16-H···O4 1.73 Å | 5.94 |

CS(=O)(=O)c1cc([N+](=O)[O-])ccc1S

| conformer | shape | relative energy (kJ/mol) |
| --- | --- | --- |
| 1 | C1-S2-C5-C6 107°; C6-C7-N8-O9 -1°; C12-C13-S14-H21 158° | 0.00 |
| 2 | C1-S2-C5-C6 104°; C6-C7-N8-O9 -1°; C12-C13-S14-H21 -17° | 5.71 |
| 3 | C1-S2-C5-C6 16°; C6-C7-N8-O9 -1°; C12-C13-S14-H21 -164° | 16.03 |

CS(=O)(=O)c1ccc(C(N)=O)cc1C(=O)O

| conformer | shape | relative energy (kJ/mol) |
| --- | --- | --- |
| 1 | C1-S2-C5-C6 103°; C7-C8-C9-N10 23°; C8-C9-N10-H22 21°; C12-C13-C14-O15 -123°; C13-C14-O16-H25 -178° | 0.00 |
| 2 | C1-S2-C5-C6 119°; C7-C8-C9-N10 -162°; C8-C9-N10-H22 16°; C12-C13-C14-O15 -31°; C13-C14-O16-H25 2°; hydrogen bond O16-H···O3 1.73 Å | 1.81 |
| 3 | C1-S2-C5-C6 97°; C7-C8-C9-N10 23°; C8-C9-N10-H22 22°; C12-C13-C14-O15 51°; C13-C14-O16-H25 -178° | 6.10 |
| 4 | C1-S2-C5-C6 -98°; C7-C8-C9-N10 3°; C8-C9-N10-H22 178°; C12-C13-C14-O15 -52°; C13-C14-O16-H25 178° | 8.83 |
| 5 | C1-S2-C5-C6 105°; C7-C8-C9-N10 -22°; C8-C9-N10-H22 -173°; C12-C13-C14-O15 -113°; C13-C14-O16-H25 11° | 15.61 |

CSc1cc(Br)ccc1C(N)=O

| conformer | shape | relative energy (kJ/mol) |
| --- | --- | --- |
| 1 | C1-S2-C3-C4 114°; C8-C9-C10-N11 150°; C9-C10-N11-H19 179° | 0.00 |
| 2 | C1-S2-C3-C4 144°; C8-C9-C10-N11 -49°; C9-C10-N11-H19 -179° | 13.46 |